Calculated electron affinities of radicals (isolated molecules, 298.15 K, ±3 kJ/mol)

radical                    anion                       electron affinity (kJ/mol)
C=CCNC(=S)[N]c1ccc(OC)cc1  C=CCNC(=S)[N-]c1ccc(OC)cc1  261.7
C=CC[N]C(=S)Nc1ccc(OC)cc1  C=CC[N-]C(=S)Nc1ccc(OC)cc1  309.7